**Conformers (calculated, gas phase, atoms numbered as in the SMILES, hydrogens last, machine-learned potential, ±0.1 kcal/mol)**

O=C(CB(O)O)/N=C/C(F)F

conformer,shape,energy above the lowest (kcal/mol)
1,O1-C2-C3-B4 -37°; C2-C3-B4-O5 22°; C3-B4-O5-H14 -2°; C3-B4-O6-H15 -178°; O1-C2-N7-C8 -68°; hydrogen bond O5-H···O1 1.96 Å,0.00
2,O1-C2-C3-B4 -30°; C2-C3-B4-O5 -160°; C3-B4-O5-H14 -178°; C3-B4-O6-H15 -3°; O1-C2-N7-C8 67°; hydrogen bond O6-H···O1 1.94 Å,0.04
3,O1-C2-C3-B4 117°; C2-C3-B4-O5 -145°; C3-B4-O5-H14 -178°; C3-B4-O6-H15 -2°; O1-C2-N7-C8 47°; hydrogen bond O6-H···N7 2.05 Å,1.64

CC(C)(C)/C=C(/N)C1CC1

conformer,shape,energy above the lowest (kcal/mol)
1,C1-C2-C5-C6 -85°; C5-C6-N7-H21 141°; C5-C6-C8-C9 84°,0.00
2,C1-C2-C5-C6 -98°; C5-C6-N7-H21 -143°; C5-C6-C8-C9 129°,0.46

CC(C)(C)/C=C(\N)C1CC1

conformer,shape,energy above the lowest (kcal/mol)
1,C1-C2-C5-C6 -60°; C5-C6-N7-H21 -20°; C5-C6-C8-C9 103°,0.00
2,C1-C2-C5-C6 -2°; C5-C6-N7-H21 20°; C5-C6-C8-C9 -102°,0.77
3,C1-C2-C5-C6 -15°; C5-C6-N7-H21 148°; C5-C6-C8-C9 -148°,1.60

NC(=O)c1cnc(C(F)(F)F)cn1

conformer,shape,energy above the lowest (kcal/mol)
1,H14-N1-C2-O3 0°; N1-C2-C4-C5 179°; N6-C7-C8-F9 128°,0.00
2,H14-N1-C2-O3 161°; N1-C2-C4-C5 -39°; N6-C7-C8-F9 61°,7.05